Molecules relaxed and distorted, computed positions (Å). Atoms in the order of the SMILES, hydrogens last

## C=CCCOC(=O)OCP(C)C

6.75 eV higher:
C1: at (1.65, -2.00, -1.50)
C2: at (2.63, -0.84, -1.16)
C3: at (2.88, -0.42, 0.26)
C4: at (2.60, 1.19, 0.49)
O5: at (1.28, 1.62, -0.07)
C6: at (0.24, 1.41, 0.77)
O7: at (0.48, 0.86, 2.04)
O8: at (-0.90, 1.60, 0.38)
C9: at (-2.01, 1.47, 1.10)
P10: at (-2.99, -0.03, 0.63)
C11: at (-3.31, 0.27, -1.19)
C12: at (-1.61, -1.28, 0.66)
H13: at (1.20, -2.42, -0.83)
H14: at (1.58, -2.11, -2.52)
H15: at (3.18, -0.47, -1.96)
H16: at (1.92, -0.95, 0.85)
H17: at (3.85, -0.55, 0.60)
H18: at (3.31, 1.79, -0.36)
H19: at (2.62, 1.39, 1.49)
H20: at (-1.86, 1.49, 2.09)
H21: at (-2.79, 2.42, 0.80)
H22: at (-3.74, -0.70, -1.68)
H23: at (-2.19, 0.53, -1.61)
H24: at (-3.89, 1.04, -1.30)
H25: at (-2.13, -2.27, 0.13)
H26: at (-1.24, -1.43, 1.52)
H27: at (-0.80, -1.05, 0.00)

Relaxed:
C1: at (1.76, -1.87, -1.45)
C2: at (2.58, -0.88, -1.11)
C3: at (2.76, -0.37, 0.28)
C4: at (2.54, 1.13, 0.39)
O5: at (1.23, 1.51, -0.06)
C6: at (0.26, 1.30, 0.82)
O7: at (0.40, 0.88, 1.94)
O8: at (-0.89, 1.65, 0.25)
C9: at (-2.07, 1.45, 1.05)
P10: at (-3.02, -0.07, 0.62)
C11: at (-3.19, 0.18, -1.19)
C12: at (-1.67, -1.31, 0.62)
H13: at (1.15, -2.37, -0.70)
H14: at (1.67, -2.21, -2.47)
H15: at (3.18, -0.40, -1.89)
H16: at (2.09, -0.89, 0.97)
H17: at (3.78, -0.57, 0.62)
H18: at (3.22, 1.67, -0.28)
H19: at (2.68, 1.47, 1.41)
H20: at (-1.80, 1.43, 2.10)
H21: at (-2.71, 2.31, 0.86)
H22: at (-3.63, -0.71, -1.63)
H23: at (-2.23, 0.39, -1.66)
H24: at (-3.87, 1.01, -1.38)
H25: at (-2.08, -2.27, 0.29)
H26: at (-1.28, -1.43, 1.63)
H27: at (-0.86, -1.03, -0.05)

## C=C(/C=C/S)C1CC1

0.26 eV higher:
C1: at (1.65, -0.15, -1.27)
C2: at (0.75, 0.11, -0.32)
C3: at (0.38, 1.49, -0.01)
C4: at (-0.58, 1.86, 0.86)
S5: at (-1.04, 3.49, 1.32)
C6: at (0.04, -0.97, 0.51)
C7: at (-0.20, -2.34, -0.11)
C8: at (-1.31, -1.38, 0.06)
H9: at (2.12, 0.63, -1.82)
H10: at (1.94, -1.17, -1.50)
H11: at (0.95, 2.27, -0.57)
H12: at (-1.12, 1.13, 1.39)
H13: at (-0.16, 4.12, 0.51)
H14: at (0.22, -0.90, 1.52)
H15: at (0.17, -2.52, -1.10)
H16: at (-0.12, -3.14, 0.58)
H17: at (-2.06, -1.58, 0.88)
H18: at (-1.74, -0.96, -0.85)

Relaxed:
C1: at (1.64, -0.16, -1.27)
C2: at (0.73, 0.11, -0.32)
C3: at (0.39, 1.50, -0.02)
C4: at (-0.55, 1.87, 0.86)
S5: at (-1.01, 3.50, 1.29)
C6: at (0.05, -0.95, 0.46)
C7: at (-0.17, -2.32, -0.11)
C8: at (-1.34, -1.39, 0.07)
H9: at (2.12, 0.63, -1.83)
H10: at (1.93, -1.18, -1.50)
H11: at (0.95, 2.26, -0.56)
H12: at (-1.12, 1.12, 1.40)
H13: at (-0.13, 4.12, 0.49)
H14: at (0.24, -0.91, 1.53)
H15: at (0.16, -2.50, -1.12)
H16: at (-0.09, -3.16, 0.56)
H17: at (-2.05, -1.60, 0.86)
H18: at (-1.75, -0.94, -0.82)

## CC(=O)NCN(C=O)CS(C)(=O)=O

0.38 eV higher:
C1: at (3.25, 0.69, -0.28)
C2: at (2.00, 0.50, -1.11)
O3: at (1.67, 1.26, -1.98)
N4: at (1.29, -0.64, -0.86)
C5: at (0.05, -0.86, -1.54)
N6: at (-1.11, -0.22, -0.92)
C7: at (-1.42, 1.04, -1.19)
O8: at (-2.32, 1.66, -0.64)
C9: at (-1.90, -0.97, 0.05)
S10: at (-1.19, -0.97, 1.74)
C11: at (-1.13, 0.78, 2.20)
O12: at (-2.20, -1.66, 2.55)
O13: at (0.15, -1.46, 1.65)
H14: at (3.13, 1.66, 0.26)
H15: at (3.34, -0.13, 0.48)
H16: at (4.09, 0.72, -0.88)
H17: at (1.46, -1.15, 0.02)
H18: at (-0.15, -1.95, -1.65)
H19: at (0.13, -0.46, -2.52)
H20: at (-0.82, 1.49, -2.03)
H21: at (-2.91, -0.54, 0.16)
H22: at (-1.98, -2.01, -0.19)
H23: at (-0.48, 1.27, 1.52)
H24: at (-2.14, 1.18, 2.12)
H25: at (-0.75, 0.76, 3.21)

Relaxed:
C1: at (3.22, 0.68, -0.25)
C2: at (2.00, 0.48, -1.12)
O3: at (1.68, 1.27, -2.00)
N4: at (1.29, -0.66, -0.88)
C5: at (0.04, -0.87, -1.55)
N6: at (-1.11, -0.24, -0.91)
C7: at (-1.45, 1.06, -1.21)
O8: at (-2.34, 1.66, -0.65)
C9: at (-1.89, -0.94, 0.06)
S10: at (-1.21, -0.96, 1.72)
C11: at (-1.14, 0.74, 2.18)
O12: at (-2.16, -1.64, 2.55)
O13: at (0.14, -1.46, 1.64)
H14: at (3.13, 1.64, 0.24)
H15: at (3.34, -0.10, 0.49)
H16: at (4.09, 0.72, -0.90)
H17: at (1.42, -1.13, 0.00)
H18: at (-0.16, -1.94, -1.61)
H19: at (0.13, -0.46, -2.56)
H20: at (-0.83, 1.48, -2.01)
H21: at (-2.88, -0.49, 0.13)
H22: at (-1.97, -2.00, -0.19)
H23: at (-0.47, 1.27, 1.50)
H24: at (-2.14, 1.16, 2.13)
H25: at (-0.75, 0.75, 3.20)

## COC(=O)CC(=O)O/N=C/CC(C)=O

Relaxed:
C1: at (1.95, -1.28, 1.36)
O2: at (2.22, -0.69, 0.08)
C3: at (1.59, -1.25, -0.95)
O4: at (0.88, -2.21, -0.87)
C5: at (1.93, -0.53, -2.24)
C6: at (2.20, 0.95, -2.07)
O7: at (3.21, 1.50, -2.39)
O8: at (1.21, 1.71, -1.50)
N9: at (0.04, 0.96, -1.23)
C10: at (-0.70, 1.58, -0.42)
C11: at (-1.98, 0.94, -0.02)
C12: at (-1.97, 0.49, 1.43)
C13: at (-3.22, -0.16, 1.94)
O14: at (-0.98, 0.65, 2.12)
H15: at (0.92, -1.09, 1.64)
H16: at (2.13, -2.35, 1.32)
H17: at (2.63, -0.80, 2.05)
H18: at (1.11, -0.69, -2.93)
H19: at (2.84, -0.96, -2.65)
H20: at (-0.41, 2.54, -0.01)
H21: at (-2.83, 1.61, -0.17)
H22: at (-2.16, 0.06, -0.65)
H23: at (-3.13, -0.37, 3.00)
H24: at (-3.39, -1.08, 1.39)
H25: at (-4.08, 0.49, 1.76)

7.88 eV higher:
C1: at (1.91, -1.32, 1.32)
O2: at (2.40, -0.56, 0.17)
C3: at (1.63, -1.11, -0.88)
O4: at (0.88, -2.23, -1.15)
C5: at (1.95, -0.48, -2.19)
C6: at (2.16, 0.97, -1.92)
O7: at (3.12, 1.54, -2.38)
O8: at (1.22, 1.67, -1.36)
N9: at (0.12, 0.87, -1.26)
C10: at (-0.72, 1.54, -0.50)
C11: at (-2.05, 0.96, 0.09)
C12: at (-2.05, 0.61, 1.34)
C13: at (-3.27, -0.16, 1.95)
O14: at (-0.94, 0.57, 2.14)
H15: at (1.04, -1.19, 1.52)
H16: at (2.11, -2.30, 1.25)
H17: at (2.64, -0.87, 2.07)
H18: at (1.13, -0.73, -2.89)
H19: at (2.84, -0.96, -2.65)
H20: at (-0.20, 2.76, -0.07)
H21: at (-2.77, 1.53, -0.11)
H22: at (-2.36, -0.05, -0.76)
H23: at (-3.09, -0.38, 3.11)
H24: at (-3.40, -1.01, 1.33)
H25: at (-4.04, 0.56, 1.74)